Conformers (calculated, isolated molecules, atoms numbered as in the SMILES, hydrogens last, from a machine-learned potential, ±0.004 eV):

FC[C@H]1C[C@H]1/C=C/c1ccc(C(F)(F)F)cc1:

conformer: shape, ΔE (eV)
1: F1-C2-C3-C4 -149°; C4-C5-C6-C7 -23°; C6-C7-C8-C9 -21°; C10-C11-C12-F13 9°, 0.000
2: F1-C2-C3-C4 -20°; C4-C5-C6-C7 -149°; C6-C7-C8-C9 6°; C10-C11-C12-F13 42°, 0.016
3: F1-C2-C3-C4 -18°; C4-C5-C6-C7 -150°; C6-C7-C8-C9 177°; C10-C11-C12-F13 -82°, 0.018
4: F1-C2-C3-C4 -158°; C4-C5-C6-C7 117°; C6-C7-C8-C9 165°; C10-C11-C12-F13 -153°, 0.048

FC[C@H]1C[C@H]1/C=C\c1ccc(C(F)(F)F)cc1:

1: F1-C2-C3-C4 83°; C4-C5-C6-C7 -168°; C6-C7-C8-C9 -36°; C10-C11-C12-F13 -160°, 0.000
2: F1-C2-C3-C4 -151°; C4-C5-C6-C7 -46°; C6-C7-C8-C9 146°; C10-C11-C12-F13 87°, 0.004
3: F1-C2-C3-C4 76°; C4-C5-C6-C7 131°; C6-C7-C8-C9 34°; C10-C11-C12-F13 100°, 0.040

FC/C=C/[C@H]1C[C@H]1[C@@H]1CO1:

1: F1-C2-C3-C4 -118°; C3-C4-C5-C6 151°; C6-C7-C8-C9 111°, 0.000
2: F1-C2-C3-C4 120°; C3-C4-C5-C6 25°; C6-C7-C8-C9 -124°, 0.025
3: F1-C2-C3-C4 0°; C3-C4-C5-C6 -115°; C6-C7-C8-C9 -127°, 0.054
4: F1-C2-C3-C4 -1°; C3-C4-C5-C6 24°; C6-C7-C8-C9 -122°, 0.057
5: F1-C2-C3-C4 118°; C3-C4-C5-C6 26°; C6-C7-C8-C9 3°, 0.065

FC/C=C/[C@H]1C[C@@H]1[C@H]1CO1:

1: F1-C2-C3-C4 117°; C3-C4-C5-C6 18°; C6-C7-C8-C9 -116°, 0.000
2: F1-C2-C3-C4 -119°; C3-C4-C5-C6 -92°; C6-C7-C8-C9 -117°, 0.006
3: F1-C2-C3-C4 -122°; C3-C4-C5-C6 16°; C6-C7-C8-C9 126°, 0.035
4: F1-C2-C3-C4 -119°; C3-C4-C5-C6 -96°; C6-C7-C8-C9 122°, 0.042
5: F1-C2-C3-C4 -2°; C3-C4-C5-C6 19°; C6-C7-C8-C9 -17°, 0.080

FC/C=C/[C@H]1C[C@@H]1[C@@H]1CO1:

1: F1-C2-C3-C4 118°; C3-C4-C5-C6 15°; C6-C7-C8-C9 45°, 0.000
2: F1-C2-C3-C4 -119°; C3-C4-C5-C6 -90°; C6-C7-C8-C9 46°, 0.012
3: F1-C2-C3-C4 -119°; C3-C4-C5-C6 -90°; C6-C7-C8-C9 167°, 0.058
4: F1-C2-C3-C4 -117°; C3-C4-C5-C6 -29°; C6-C7-C8-C9 170°, 0.070
5: F1-C2-C3-C4 -119°; C3-C4-C5-C6 -96°; C6-C7-C8-C9 -72°, 0.086

FC/C=C/[C@H]1C[C@@H]1Oc1ccccc1:

1: F1-C2-C3-C4 -119°; C3-C4-C5-C6 153°; C6-C7-O8-C9 -149°; C7-O8-C9-C10 4°, 0.000
2: F1-C2-C3-C4 119°; C3-C4-C5-C6 8°; C6-C7-O8-C9 -150°; C7-O8-C9-C10 178°, 0.034
3: F1-C2-C3-C4 120°; C3-C4-C5-C6 19°; C6-C7-O8-C9 83°; C7-O8-C9-C10 178°, 0.060